# Electron affinities of radicals, computed (isolated molecules, 298.15 K, from a machine-learned potential, ±1.9 kJ/mol)

| radical | anion | electron affinity (kJ/mol) |
| --- | --- | --- |
| [NH]CNC(=O)OCN | [NH-]CNC(=O)OCN | 139 |
| NC[N]C(=O)OCN | NC[N-]C(=O)OCN | 274 |
| [CH2]C(=O)NC(=O)NCl | [CH2-]C(=O)NC(=O)NCl | 259 |
| CC(=O)[N]C(=O)NCl | CC(=O)[N-]C(=O)NCl | 385 |
| CC(=O)NC(=O)[N]Cl | CC(=O)NC(=O)[N-]Cl | 331 |
| [CH2]C(=O)NCCC(C)S | [CH2-]C(=O)NCCC(C)S | 188 |
| CC(=O)[N]CCC(C)S | CC(=O)[N-]CCC(C)S | 284 |
| CC(=O)NCCC(C)[S] | CC(=O)NCCC(C)[S-] | 263 |
| CC(O[O])B(O)O | CC(O[O-])B(O)O | 157 |
| CC(OO)B([O])O | CC(OO)B([O-])O | 294 |
| CC[CH]S(=O)(=O)NCO | CC[CH-]S(=O)(=O)NCO | 214 |
| CCCS(=O)(=O)[N]CO | CCCS(=O)(=O)[N-]CO | 319 |
| [CH2]C(=O)N=CNC(C)=O | [CH2-]C(=O)N=CNC(C)=O | 220 |
| CC(=O)[N]C=NC(C)=O | CC(=O)N=C[N-]C(C)=O | 360 |
| [CH2]C(=O)NC=NC(C)=O | [CH2-]C(=O)NC=NC(C)=O | 250 |
| CCc1cncc([O])c1 | CCc1cncc([O-])c1 | 242 |
| CC(C)C(C)(C)C[O] | CC(C)C(C)(C)C[O-] | 193 |
| [NH]c1c[nH]c(F)n1 | [NH-]c1c[nH]c(F)n1 | 113 |
| NC1=C[N]C(F)=N1 | Nc1c[n-]c(F)n1 | 204 |